## Enthalpies of homolysis of 2-vinylpyridine (C=Cc1ccccn1), calculated (gas phase, 298.15 K, from a machine-learned potential, ±1.9 kJ/mol)

{"bond": "C-C", "radicals_formed": "vinyl radical ([CH]=C) + [c]1ccccn1", "enthalpy_of_homolysis_kj_per_mol": 470.3}
{"bond": "C-H", "radicals_formed": "[CH]=Cc1ccccn1 + hydrogen atom ([H])", "enthalpy_of_homolysis_kj_per_mol": 470.3}
{"bond": "C-H", "radicals_formed": "C=[C]c1ccccn1 + hydrogen atom ([H])", "enthalpy_of_homolysis_kj_per_mol": 444.5}
{"bond": "C-H", "radicals_formed": "C=Cc1[c]cccn1 + hydrogen atom ([H])", "enthalpy_of_homolysis_kj_per_mol": 471.5}
{"bond": "C-H", "radicals_formed": "C=Cc1c[c]ccn1 + hydrogen atom ([H])", "enthalpy_of_homolysis_kj_per_mol": 468.5}
{"bond": "C-H", "radicals_formed": "C=Cc1cc[c]cn1 + hydrogen atom ([H])", "enthalpy_of_homolysis_kj_per_mol": 475.4}
{"bond": "C-H", "radicals_formed": "C=Cc1ccc[c]n1 + hydrogen atom ([H])", "enthalpy_of_homolysis_kj_per_mol": 446.6}